Conformers (calculated, gas phase, atoms numbered as in the SMILES, hydrogens last, machine-learned potential, ±0.4 kJ/mol)

**NS(=O)(=O)[C@@H]1C[C@@H]2CCCC[C@H]2C[C@@H]1CCO**

conformer,shape,ΔE (kJ/mol)
1,H18-N1-S2-O3 -124°; N1-S2-C5-C6 -70°; C13-C14-C15-C16 54°; C14-C15-C16-O17 52°; C15-C16-O17-H40 57°; S2 on C5 equatorial; C8 on C7 equatorial; C11 on C12 equatorial; C15 on C14 axial; C6 on C7 equatorial; C13 on C12 equatorial,0.00
2,H18-N1-S2-O3 0°; N1-S2-C5-C6 -68°; C13-C14-C15-C16 50°; C14-C15-C16-O17 54°; C15-C16-O17-H40 174°; S2 on C5 equatorial; C8 on C7 equatorial; C11 on C12 equatorial; C15 on C14 axial; C6 on C7 equatorial; C13 on C12 equatorial,2.96
3,H18-N1-S2-O3 -129°; N1-S2-C5-C6 -63°; C13-C14-C15-C16 -54°; C14-C15-C16-O17 -63°; C15-C16-O17-H40 -39°; S2 on C5 equatorial; C8 on C7 equatorial; C11 on C12 equatorial; C15 on C14 axial; C6 on C7 equatorial; C13 on C12 equatorial; hydrogen bond O17-H···O4 2.02 Å,4.04
4,H18-N1-S2-O3 -8°; N1-S2-C5-C6 177°; C13-C14-C15-C16 51°; C14-C15-C16-O17 53°; C15-C16-O17-H40 64°; S2 on C5 equatorial; C8 on C7 equatorial; C11 on C12 equatorial; C15 on C14 axial; C6 on C7 equatorial; C13 on C12 equatorial,6.08
5,H18-N1-S2-O3 -1°; N1-S2-C5-C6 174°; C13-C14-C15-C16 54°; C14-C15-C16-O17 168°; C15-C16-O17-H40 175°; S2 on C5 equatorial; C8 on C7 equatorial; C11 on C12 equatorial; C15 on C14 axial; C6 on C7 equatorial; C13 on C12 equatorial,9.20

**O=C(O)OC(=O)[C@@H]1CCCCN1**

conformer,shape,ΔE (kJ/mol)
1,O1-C2-O3-H13 -180°; O1-C2-O4-C5 179°; C2-O4-C5-O6 0°; O4-C5-C7-C8 -48°; C5 on C7 equatorial; hydrogen bond O3-H···O6 1.66 Å,0.00
2,O1-C2-O3-H13 -180°; O1-C2-O4-C5 -179°; C2-O4-C5-O6 -1°; O4-C5-C7-C8 -65°; C5 on C7 axial; hydrogen bond O3-H···O6 1.66 Å,9.32
3,O1-C2-O3-H13 -3°; O1-C2-O4-C5 96°; C2-O4-C5-O6 2°; O4-C5-C7-C8 -45°; C5 on C7 equatorial,13.59
4,O1-C2-O3-H13 177°; O1-C2-O4-C5 -179°; C2-O4-C5-O6 2°; O4-C5-C7-C8 -178°; C5 on C7 axial; hydrogen bond O3-H···O6 1.66 Å,14.72
5,O1-C2-O3-H13 3°; O1-C2-O4-C5 -92°; C2-O4-C5-O6 -5°; O4-C5-C7-C8 -81°; C5 on C7 equatorial,14.98

**C=C[C@H](C[C@H](C=C)[C@@H]1CO1)[N+](=O)[O-]**

conformer,shape,ΔE (kJ/mol)
1,C1-C2-C3-C4 -121°; C2-C3-C4-C5 -178°; C3-C4-C5-C6 -64°; C4-C5-C6-C7 114°; C4-C5-C8-C9 -90°,0.00
2,C1-C2-C3-C4 -123°; C2-C3-C4-C5 179°; C3-C4-C5-C6 -72°; C4-C5-C6-C7 -10°; C4-C5-C8-C9 -92°,3.15
3,C1-C2-C3-C4 -125°; C2-C3-C4-C5 169°; C3-C4-C5-C6 -173°; C4-C5-C6-C7 122°; C4-C5-C8-C9 -98°,3.97
4,C1-C2-C3-C4 -129°; C2-C3-C4-C5 68°; C3-C4-C5-C6 -173°; C4-C5-C6-C7 -1°; C4-C5-C8-C9 -100°,4.46
5,C1-C2-C3-C4 0°; C2-C3-C4-C5 178°; C3-C4-C5-C6 -65°; C4-C5-C6-C7 114°; C4-C5-C8-C9 -91°,4.56